## Bonds broken and formed, calculated (isolated molecules, 298.15 K, bond dissociation enthalpies in kJ/mol, from a machine-learned potential, ±2 kJ/mol)

COc1cc(Cl)on1 + methane (C) -> COc1cc(C)on1 + hydrogen chloride (Cl): ΔH -47.2 kJ/mol
  broken: C-Cl in COc1cc(Cl)on1 416.2, C-H in methane (C) 438.0
  formed: C-C in COc1cc(C)on1 470.3, Cl-H in hydrogen chloride (Cl) 431.1

NC(=O)N1CCC(Cc2ccccc2)C1 + bromine (BrBr) -> BrCc1ccccc1 + NC(=O)N1CCC(Br)C1: ΔH -22.9 kJ/mol
  broken: C-C in NC(=O)N1CCC(Cc2ccccc2)C1 322.7, Br-Br in bromine (BrBr) 192.5
  formed: C-Br in BrCc1ccccc1 244.8, C-Br in NC(=O)N1CCC(Br)C1 293.3